**Computed conformers of C=C[C@@H](O/C=C\CC(C)=O)c1ccccc1 (isolated molecules, atoms numbered as in the SMILES, hydrogens last, from a machine-learned potential, ±0.1 kcal/mol)**

{"conformer": "1", "shape": "C1-C2-C3-O4 0°; C2-C3-O4-C5 -170°; C3-O4-C5-C6 -162°; C5-C6-C7-C8 -98°; C6-C7-C8-C9 78°", "relative_energy_kcal_per_mol": 0.00}
{"conformer": "2", "shape": "C1-C2-C3-O4 -132°; C2-C3-O4-C5 -167°; C3-O4-C5-C6 172°; C5-C6-C7-C8 100°; C6-C7-C8-C9 -73°", "relative_energy_kcal_per_mol": 0.00}
{"conformer": "3", "shape": "C1-C2-C3-O4 -131°; C2-C3-O4-C5 -170°; C3-O4-C5-C6 -175°; C5-C6-C7-C8 140°; C6-C7-C8-C9 -173°", "relative_energy_kcal_per_mol": 0.73}
{"conformer": "4", "shape": "C1-C2-C3-O4 123°; C2-C3-O4-C5 -172°; C3-O4-C5-C6 -168°; C5-C6-C7-C8 139°; C6-C7-C8-C9 -169°", "relative_energy_kcal_per_mol": 1.02}
{"conformer": "5", "shape": "C1-C2-C3-O4 123°; C2-C3-O4-C5 -174°; C3-O4-C5-C6 -171°; C5-C6-C7-C8 135°; C6-C7-C8-C9 -174°", "relative_energy_kcal_per_mol": 1.08}